Electron affinities of radicals, calculated (isolated molecules, 298.15 K, ±0.6 kcal/mol)

radical: anion, electron affinity (kcal/mol)
[C]#Cc1oc(F)nc1O: [C-]#Cc1oc(F)nc1O, 76.3
C#Cc1oc(F)nc1[O]: C#Cc1oc(F)nc1[O-], 61.2
[C]#Cc1oc(OCC)c(C#N)c1C(N)SC: [C-]#Cc1oc(OCC)c(C#N)c1C(N)SC, 80.6
[C]#Cc1ocnc1CNC1CNCC(O)C1C(C)=O: [C-]#Cc1ocnc1CNC1CNCC(O)C1C(C)=O, 81.7
C#Cc1ocnc1C[N]C1CNCC(O)C1C(C)=O: C#Cc1ocnc1C[N-]C1CNCC(O)C1C(C)=O, 38.0
C#Cc1ocnc1CNC1C[N]CC(O)C1C(C)=O: C#Cc1ocnc1CNC1C[N-]CC(O)C1C(C)=O, 36.4
C#Cc1ocnc1CNC1CNCC([O])C1C(C)=O: C#Cc1ocnc1CNC1CNCC([O-])C1C(C)=O, 56.7
C#Cc1ocnc1CNC1CNCC(O)[C]1C(C)=O: C#Cc1ocnc1CNC1CNCC(O)[C-]1C(C)=O, 48.2
C#Cc1ocnc1CNC1CNCC(O)C1C([CH2])=O: C#Cc1ocnc1CNC1CNCC(O)C1C([CH2-])=O, 54.9
[C]#Cc1oncc1O: [C-]#Cc1oncc1O, 82.9
C#Cc1oncc1[O]: C#Cc1oncc1[O-], 59.8
[C]#Cc1snc([N+](=O)[O-])c1C=Nc1cnccc1C=C: [C-]#Cc1snc([N+](=O)[O-])c1C=Nc1cnccc1C=C, 103.7
[C]#Cc1snnc1N(C)C(NC(C)=O)C(F)F: [C-]#Cc1snnc1N(C)C(NC(C)=O)C(F)F, 83.8
C#Cc1snnc1N(C)C([N]C(C)=O)C(F)F: C#Cc1snnc1N(C)C([N-]C(C)=O)C(F)F, 81.8
C#Cc1snnc1N(C)C(NC([CH2])=O)C(F)F: C#Cc1snnc1N(C)C(NC([CH2-])=O)C(F)F, 49.6